## Computed isomers (isolated molecules, 298.15 K)

### C8H12N2 (±0.2 kcal/mol)

| isomer | ΔH relative to the lowest isomer listed (kcal/mol) |
| --- | --- |
| CC(C)/N=C/C=C/CC#N | 0.0 |
| CC(C)/N=C/C=C\CC#N | 2.2 |
| CC(C)/N=C\C=C\CC#N | 3.5 |
| CC(C)/N=C\C=C/CC#N | 6.7 |

### C7H14ClNOS (±0.2 kcal/mol)

| isomer | ΔH relative to the lowest isomer listed (kcal/mol) |
| --- | --- |
| CO[C@H]1CC[C@H](C)N[C@@H](Cl)S1 | 0.0 |
| CO[C@H]1CC[C@H](C)N[C@H](Cl)S1 | 2.7 |
| CO[C@H]1CC[C@@H](C)N[C@@H](Cl)S1 | 3.6 |
| CO[C@H]1CC[C@@H](C)N[C@H](Cl)S1 | 5.4 |

### C7H10N2O2 (±0.5 kcal/mol)

| isomer | ΔH relative to the lowest isomer listed (kcal/mol) |
| --- | --- |
| C=C(C)[C@](O)(C#N)CC(N)=O | 0.0 |
| C=C[C@](O)(C#N)CNC(C)=O | 5.6 |
| N#C[C@](O)(CC(N)=O)C1CC1 | 6.7 |
| CO[C@](O)(CC#N)CCC#N | 11.8 |
| COC[C@](O)(C#N)CCC#N | 21.3 |

### C10H20NP (±0.2 kcal/mol)

| isomer | ΔH relative to the lowest isomer listed (kcal/mol) |
| --- | --- |
| CN(C)[C@H]1CCC=C[C@@H]1P(C)C | 0.0 |
| CN(C)[C@H]1CCC=C[C@H]1P(C)C | 0.3 |

### C13H19N5O3S (±0.3 kcal/mol)

| isomer | ΔH relative to the lowest isomer listed (kcal/mol) |
| --- | --- |
| O=C(Oc1ncon1)[C@]12NCC[C@]13CCNC[C@@H]3CNCS2 | 0.0 |
| O=C(Oc1ncon1)[C@]12NCC[C@@]13CCNC[C@H]3CNCS2 | 0.1 |
| O=C(Oc1ncon1)[C@]12NCC[C@]13CCNC[C@H]3CNCS2 | 0.4 |
| O=C(Oc1ncon1)[C@]12NCC[C@@]13CCNC[C@@H]3CNCS2 | 13.3 |

### C4H8N6O (±0.5 kcal/mol)

| isomer | ΔH relative to the lowest isomer listed (kcal/mol) |
| --- | --- |
| NCc1[nH]nnc1NC(N)=O | 0.0 |
| NC(=O)N(N)c1n[nH]cc1N | 10.4 |
| ON[C@H]1NCNc2[nH]nnc21 | 66.8 |
| CN(C)c1nnn(/C=N\O)n1 | 76.0 |

### C16H20N4O2 (±0.9 kcal/mol)

| isomer | ΔH relative to the lowest isomer listed (kcal/mol) |
| --- | --- |
| Cc1ccccc1Cc1ncnn1C(=O)N[C@H]1CCCOC1 | 0.0 |
| COC(=O)c1cncnc1N(C)c1c[nH]c2c1CC[C@H](C)C2 | 4.9 |
| CC(C)(C)[C@H](N)c1ccccc1C(=O)Nc1ccc(O)nn1 | 9.8 |
| CC(=O)N(/C=N/c1ccccc1)c1cc(OCCCN)c[nH]1 | 28.2 |
| CCc1c(NN)ccc2ncn([C@H](CC)Oc3ccoc3)c12 | 52.0 |
| NCc1c(NO)cccc1NCOc1ccc2c(c1)NCC2 | 53.8 |
| CC(C)(C)c1cccc(NO)c1Oc1ccnc2c1NCN2 | 54.3 |
| ONc1c(C[C@H]2CCc3n[nH]nc3O2)ccc2c1CCCC2 | 57.6 |

### C12H13NO4 (±0.3 kcal/mol)

| isomer | ΔH relative to the lowest isomer listed (kcal/mol) |
| --- | --- |
| CO[C@H]1CC[C@@H](c2ccc([N+](=O)[O-])cc2)C1=O | 0.0 |
| CO[C@H]1CC[C@H](c2ccc([N+](=O)[O-])cc2)C1=O | 1.1 |